Geometry of C=CCC[C@H](O)[C@@H](O)Cc1ccccc1, C13H18O2, computed (isolated molecules, Å, at the energy minimum)

33
C=CCC[C@H](O)[C@@H](O)Cc1ccccc1 C13H18O2
C -4.543 -1.995 -1.471
C -4.018 -1.249 -0.499
C -3.653 0.195 -0.649
C -2.141 0.434 -0.631
C -1.471 -0.082 0.629
O -2.193 0.423 1.740
C -0.015 0.340 0.739
O 0.406 -0.131 2.017
C 0.867 -0.231 -0.370
C 2.310 0.141 -0.167
C 2.785 1.385 -0.588
C 4.104 1.757 -0.360
C 4.971 0.890 0.296
C 4.510 -0.350 0.722
C 3.188 -0.720 0.492
H -4.787 -3.036 -1.315
H -4.749 -1.577 -2.448
H -3.833 -1.698 0.470
H -4.058 0.573 -1.589
H -4.103 0.768 0.162
H -1.694 -0.057 -1.496
H -1.948 1.507 -0.717
H -1.495 -1.179 0.640
H -1.647 0.250 2.514
H 0.030 1.435 0.719
H 1.319 0.136 2.153
H 0.754 -1.317 -0.377
H 0.522 0.152 -1.331
H 2.116 2.062 -1.104
H 4.457 2.721 -0.699
H 5.998 1.177 0.470
H 5.178 -1.032 1.229
H 2.833 -1.689 0.819

Rotational constants (GHz): 1.504, 0.231, 0.225